Distorted molecules: calculated positions (Å) and forces (kJ/mol/Å, ±0.9); atoms in the order of the SMILES, hydrogens last

COC(=O)[C@H]1O[C@H]1Cc1ccccc1:

Energy above the relaxed shape: 223.7 kJ/mol

C1: at (-1.676, 0.462, 3.193); force (-38.1, 386.3, -408.3)
O2: at (-1.862, -0.355, 2.063); force (-62.8, -194.3, -92.3)
C3: at (-2.091, 0.179, 0.843); force (73.4, 487.7, 290.0)
O4: at (-2.153, 1.419, 0.726); force (-11.5, -275.4, -33.2)
C5: at (-2.142, -0.821, -0.182); force (-389.8, -276.5, 420.6)
O6: at (-2.924, -0.484, -1.331); force (-3.6, 48.7, -7.7)
C7: at (-1.532, -0.708, -1.363); force (340.8, 54.4, -574.9)
C8: at (-0.611, 0.456, -1.725); force (43.1, -111.1, -38.5)
C9: at (0.789, 0.238, -1.244); force (74.5, -99.6, 51.8)
C10: at (1.652, -0.701, -1.848); force (188.2, 14.1, 160.0)
C11: at (2.934, -0.994, -1.301); force (-629.8, 730.6, 481.8)
C12: at (3.297, -0.220, -0.083); force (474.9, -494.7, -216.6)
C13: at (2.509, 0.615, 0.552); force (-303.8, 116.6, -48.8)
C14: at (1.249, 0.813, -0.088); force (-160.5, 296.8, 240.1)
H15: at (-2.513, 1.155, 3.321); force (15.8, -17.6, -1.1)
H16: at (-0.782, 1.035, 2.967); force (7.2, 44.5, 32.7)
H17: at (-1.515, -0.078, 3.996); force (49.6, -295.1, 348.8)
H18: at (-2.446, -1.810, 0.212); force (59.3, 55.3, -12.7)
H19: at (-1.270, -1.606, -1.926); force (4.0, -5.1, 34.4)
H20: at (-0.539, 0.516, -2.796); force (-38.0, 10.2, -57.7)
H21: at (-1.001, 1.349, -1.340); force (-54.2, 116.5, 44.9)
H22: at (1.375, -1.220, -2.710); force (-55.8, -65.6, -129.7)
H23: at (3.481, -1.587, -1.779); force (470.9, -466.2, -323.1)
H24: at (4.338, -0.522, 0.355); force (-186.6, 76.6, -73.5)
H25: at (2.746, 1.081, 1.489); force (7.8, 19.0, 3.9)
H26: at (0.536, 1.600, 0.415); force (125.2, -156.4, -90.6)

NC/C=N/CCF:

Energy above the relaxed shape: 347.0 kJ/mol

N1: at (-1.070, -2.023, 1.476); force (-384.7, 132.4, 536.5)
C2: at (0.042, -2.024, 0.782); force (912.8, -147.3, 68.1)
C3: at (0.654, -0.771, 0.268); force (-179.6, 263.8, -50.1)
N4: at (-0.128, 0.293, 0.284); force (326.8, 13.9, -71.0)
C5: at (0.570, 1.591, -0.224); force (-28.4, -273.2, -366.2)
C6: at (-0.186, 2.003, -1.644); force (-516.6, -1216.3, 819.4)
F7: at (-0.141, 1.021, -2.605); force (92.2, 0.4, -3.0)
H8: at (-1.238, -1.175, 2.177); force (153.6, -224.1, -151.1)
H9: at (-1.719, -1.728, 0.874); force (-393.7, 75.8, -289.5)
H10: at (0.888, -2.405, 1.687); force (-131.2, 68.7, -268.8)
H11: at (0.223, -2.728, -0.075); force (-96.0, -9.1, 101.2)
H12: at (1.674, -0.792, -0.201); force (-83.0, 3.9, 57.5)
H13: at (0.429, 2.295, 0.544); force (-3.4, 112.7, 51.4)
H14: at (1.643, 1.447, -0.565); force (-86.5, -5.3, 104.3)
H15: at (-1.238, 1.909, -1.238); force (75.2, 90.7, -85.5)
H16: at (0.052, 2.795, -1.948); force (342.7, 1113.1, -453.2)